Enthalpies of homolysis (computed, gas phase, 298.15 K, machine-learned potential, ±1.9 kJ/mol)

COC(=O)CSCF

{"bond": "C-O", "radicals_formed": "methyl radical ([CH3]) + [O]C(=O)CSCF", "enthalpy_of_homolysis_kj_per_mol": 369}
{"bond": "C-O", "radicals_formed": "methoxy radical (C[O]) + O=[C]CSCF", "enthalpy_of_homolysis_kj_per_mol": 421}
{"bond": "C-C", "radicals_formed": "CO[C]=O + [CH2]SCF", "enthalpy_of_homolysis_kj_per_mol": 362}
{"bond": "C-S", "radicals_formed": "[CH2]C(=O)OC + FC[S]", "enthalpy_of_homolysis_kj_per_mol": 289}
{"bond": "C-S", "radicals_formed": "COC(=O)C[S] + [CH2]F", "enthalpy_of_homolysis_kj_per_mol": 321}
{"bond": "C-F", "radicals_formed": "[CH2]SCC(=O)OC + fluorine atom ([F])", "enthalpy_of_homolysis_kj_per_mol": 441}
{"bond": "C-H", "radicals_formed": "[CH2]OC(=O)CSCF + hydrogen atom ([H])", "enthalpy_of_homolysis_kj_per_mol": 417}
{"bond": "C-H", "radicals_formed": "COC(=O)[CH]SCF + hydrogen atom ([H])", "enthalpy_of_homolysis_kj_per_mol": 372}
{"bond": "C-H", "radicals_formed": "COC(=O)CS[CH]F + hydrogen atom ([H])", "enthalpy_of_homolysis_kj_per_mol": 411}

O=Cn1cnnn1

{"bond": "C-N", "radicals_formed": "formyl radical ([CH]=O) + C1=NN=N[N]1", "enthalpy_of_homolysis_kj_per_mol": 403}
{"bond": "C-H", "radicals_formed": "O=[C]n1cnnn1 + hydrogen atom ([H])", "enthalpy_of_homolysis_kj_per_mol": 414}
{"bond": "C-H", "radicals_formed": "O=Cn1[c]nnn1 + hydrogen atom ([H])", "enthalpy_of_homolysis_kj_per_mol": 512}

CS(=O)(=O)CNCN

{"bond": "C-S", "radicals_formed": "methyl radical ([CH3]) + NCNC[S](=O)=O", "enthalpy_of_homolysis_kj_per_mol": 276}
{"bond": "C-S", "radicals_formed": "C[S](=O)=O + [CH2]NCN", "enthalpy_of_homolysis_kj_per_mol": 277}
{"bond": "C-N", "radicals_formed": "[CH2]S(C)(=O)=O + [NH]CN", "enthalpy_of_homolysis_kj_per_mol": 363}
{"bond": "C-N", "radicals_formed": "CS(=O)(=O)C[NH] + [CH2]N", "enthalpy_of_homolysis_kj_per_mol": 338}
{"bond": "C-N", "radicals_formed": "[CH2]NCS(C)(=O)=O + amino radical ([NH2])", "enthalpy_of_homolysis_kj_per_mol": 342}
{"bond": "C-H", "radicals_formed": "[CH2]S(=O)(=O)CNCN + hydrogen atom ([H])", "enthalpy_of_homolysis_kj_per_mol": 438}
{"bond": "C-H", "radicals_formed": "CS(=O)(=O)[CH]NCN + hydrogen atom ([H])", "enthalpy_of_homolysis_kj_per_mol": 380}
{"bond": "N-H", "radicals_formed": "CS(=O)(=O)C[N]CN + hydrogen atom ([H])", "enthalpy_of_homolysis_kj_per_mol": 403}
{"bond": "C-H", "radicals_formed": "CS(=O)(=O)CN[CH]N + hydrogen atom ([H])", "enthalpy_of_homolysis_kj_per_mol": 387}
{"bond": "N-H", "radicals_formed": "CS(=O)(=O)CNC[NH] + hydrogen atom ([H])", "enthalpy_of_homolysis_kj_per_mol": 429}